**Computed enthalpies of homolysis (isolated molecules, 298.15 K, some bonds left out, ±0.02 eV)**

**NC1C(F)CC1NO**

bond	radicals formed	enthalpy of homolysis (eV)
N-O	[NH]C1CC(F)C1N + hydroxyl radical, [OH]	2.739
C-N	NC1[CH]CC1F + [NH]O	3.212
O-H	NC1C(F)CC1N[O] + hydrogen atom, [H]	3.286
N-H	NC1C(F)CC1[N]O + hydrogen atom, [H]	3.550
C-N	amino radical, [NH2] + ONC1[CH]C(F)C1	3.970
C-H	N[C]1C(F)CC1NO + hydrogen atom, [H]	3.980
C-H	NC1[C](NO)CC1F + hydrogen atom, [H]	4.179
N-H	[NH]C1C(F)CC1NO + hydrogen atom, [H]	4.370
C-H	NC1[C](F)CC1NO + hydrogen atom, [H]	4.388
C-H	NC1C(F)[CH]C1NO + hydrogen atom, [H]	4.467
C-F	NC1[CH]CC1NO + fluorine atom, [F]	5.074

**NC1CC(C(=O)O)CN1**

bond	radicals formed	enthalpy of homolysis (eV)
C-N	amino radical, [NH2] + O=C(O)C1C[CH]NC1	3.641
C-H	NC1C[C](C(=O)O)CN1 + hydrogen atom, [H]	3.948
C-H	NC1CC(C(=O)O)[CH]N1 + hydrogen atom, [H]	3.973
C-C	NC1C[CH]CN1 + O=[C]O	4.013
C-H	N[C]1CC(C(=O)O)CN1 + hydrogen atom, [H]	4.032
N-H	NC1CC(C(=O)O)C[N]1 + hydrogen atom, [H]	4.122
C-H	NC1[CH]C(C(=O)O)CN1 + hydrogen atom, [H]	4.364
N-H	[NH]C1CC(C(=O)O)CN1 + hydrogen atom, [H]	4.484
O-H	NC1CC(C([O])=O)CN1 + hydrogen atom, [H]	4.789
C-O	NC1CC([C]=O)CN1 + hydroxyl radical, [OH]	4.797

**NC1CC(F)NCN1**

bond	radicals formed	enthalpy of homolysis (eV)
C-N	amino radical, [NH2] + FC1C[CH]NCN1	3.766
C-H	N[C]1CC(F)NCN1 + hydrogen atom, [H]	3.973
C-H	NC1CC(F)N[CH]N1 + hydrogen atom, [H]	4.085
N-H	NC1CC(F)NC[N]1 + hydrogen atom, [H]	4.226
C-H	NC1C[C](F)NCN1 + hydrogen atom, [H]	4.268
N-H	NC1CC(F)[N]CN1 + hydrogen atom, [H]	4.327
C-H	NC1[CH]C(F)NCN1 + hydrogen atom, [H]	4.412
N-H	[NH]C1CC(F)NCN1 + hydrogen atom, [H]	4.415
C-F	NC1C[CH]NCN1 + fluorine atom, [F]	4.948

**NC1CC(O)OCS1**

bond	radicals formed	enthalpy of homolysis (eV)
C-N	amino radical, [NH2] + OC1C[CH]SCO1	3.587
C-H	N[C]1CC(O)OCS1 + hydrogen atom, [H]	3.891
C-H	NC1CC(O)O[CH]S1 + hydrogen atom, [H]	4.024
C-H	NC1C[C](O)OCS1 + hydrogen atom, [H]	4.099
C-O	NC1C[CH]OCS1 + hydroxyl radical, [OH]	4.323
N-H	[NH]C1CC(O)OCS1 + hydrogen atom, [H]	4.380
C-H	NC1[CH]C(O)OCS1 + hydrogen atom, [H]	4.388
O-H	NC1CC([O])OCS1 + hydrogen atom, [H]	4.594

**NC1CC1CCO**

bond	radicals formed	enthalpy of homolysis (eV)
C-C	[CH2]C1CC1N + [CH2]O	3.651
N-H	[NH]C1CC1CCO + hydrogen atom, [H]	4.121
C-O	[CH2]CC1CC1N + hydroxyl radical, [OH]	4.125
C-H	NC1CC1[CH]CO + hydrogen atom, [H]	4.144
C-N	amino radical, [NH2] + OCCC1[CH]C1	4.165
C-H	N[C]1CC1CCO + hydrogen atom, [H]	4.320
C-C	NC1[CH]C1 + [CH2]CO	4.332
C-H	NC1C[C]1CCO + hydrogen atom, [H]	4.495
O-H	NC1CC1CC[O] + hydrogen atom, [H]	4.586
C-H	NC1[CH]C1CCO + hydrogen atom, [H]	4.700

**NC1CC2NCOC12**

bond	radicals formed	enthalpy of homolysis (eV)
C-N	amino radical, [NH2] + [CH]1CC2NCOC12	3.771
C-H	N[C]1CC2NCOC12 + hydrogen atom, [H]	3.955
N-H	NC1CC2[N]COC12 + hydrogen atom, [H]	4.035
C-H	NC1CC2N[CH]OC12 + hydrogen atom, [H]	4.051
N-H	[NH]C1CC2NCOC12 + hydrogen atom, [H]	4.301
C-H	NC1[CH]C2NCOC12 + hydrogen atom, [H]	4.329
C-H	NC1CC2NCO[C]12 + hydrogen atom, [H]	4.375
C-H	NC1C[C]2NCOC21 + hydrogen atom, [H]	4.392

**NC1CCC(Br)CN1**

bond	radicals formed	enthalpy of homolysis (eV)
C-Br	NC1CC[CH]CN1 + bromine atom, [Br]	3.172
C-N	amino radical, [NH2] + BrC1CC[CH]NC1	3.620
C-H	N[C]1CCC(Br)CN1 + hydrogen atom, [H]	3.946
C-H	NC1C[CH]C(Br)CN1 + hydrogen atom, [H]	4.153
N-H	NC1CCC(Br)C[N]1 + hydrogen atom, [H]	4.161
C-H	NC1CC[C](Br)CN1 + hydrogen atom, [H]	4.270
C-H	NC1[CH]CC(Br)CN1 + hydrogen atom, [H]	4.353
N-H	[NH]C1CCC(Br)CN1 + hydrogen atom, [H]	4.434